Stick-man of single atoms of S, S19, computed

Start (Å):
S (2.20, -0.03, 0.10); S (1.11, 1.99, 0.07); S (-1.03, 1.89, 0.01); S (-2.21, 0.08, 0.02); S (-1.13, -1.90, 0.03); S (1.06, -1.93, -0.01); S (-0.10, -4.59, -0.02); S (0.06, -6.70, 0.01); S (-0.06, -9.03, -0.04); S (-5.24, -2.56, 0.04); S (-2.98, -3.33, -0.00); S (3.22, -2.32, -0.11); S (5.12, -1.12, 0.07); S (-3.71, -14.85, -0.06); S (-2.59, -13.27, 0.02); S (-1.57, -11.53, -0.01); S (1.60, -11.59, 0.05); S (2.60, -13.27, -0.03); S (3.73, -14.83, -0.02)

Relaxed: S12 and S7
Energy released: 1625 kJ/mol, ±2%

Relaxed positions (Å):
S (1.90, -2.59, -0.54); S (0.89, -1.50, 0.90); S (-1.03, -1.40, 0.18); S (-2.08, -2.88, 1.15); S (-1.59, -4.58, 0.13); S (1.89, -4.50, 0.05); S (-0.75, -3.90, -3.65); S (-0.16, -5.55, -2.90); S (0.70, -7.98, -0.27); S (-2.62, -3.32, -2.68); S (-2.97, -4.81, -1.40); S (3.54, -4.56, 1.48); S (3.97, -2.76, 1.97); S (-3.17, -10.39, 1.25); S (-1.42, -10.16, 0.52); S (-1.29, -8.10, 0.06); S (1.44, -8.25, 1.63); S (1.06, -10.32, 1.85); S (1.77, -11.32, 0.39)

Heated to 2200 K, 1.5 ps at each temperature: S10, S3 and 3 S2